Computed geometry (isolated molecules, Å, at the energy minimum):

30
C12H7N7O3S
S 0.3045 -4.1823 -4.4675
C -0.5239 -2.6895 -4.4936
N 0.7236 -4.0116 -2.8931
H 1.2625 -3.4186 2.5901
H -1.0651 2.9937 -1.9655
H -1.0277 -2.2973 -5.3635
C -0.3569 3.1559 1.4354
H 1.8744 -3.2566 0.9223
C -0.5952 2.6201 0.1401
N -0.4323 4.5986 1.6734
N 0.6562 0.1683 3.1626
C 0.7246 -1.6112 1.6575
H 0.2106 2.7214 3.4532
O 0.1322 5.3086 0.8580
C 0.3077 -0.8366 0.5760
C -1.2515 3.3996 -0.9607
C 0.0472 0.5278 0.8413
O -0.9979 4.9681 2.6881
N 0.4730 -2.5013 -1.1449
C 0.1099 -1.3241 -0.7919
C 0.2368 -2.8616 -2.4720
N 0.8796 -1.0861 2.9109
H 0.1956 -3.6264 1.1737
N -0.3870 1.3598 -0.1497
H -0.3494 -0.6273 -1.4875
C 1.0343 -3.0701 1.5877
O -1.9873 4.3277 -0.7485
C 0.0357 2.3481 2.4545
N -0.4795 -2.0785 -3.3436
C 0.2451 0.9813 2.1573

Structure: Cc1nnc2cc([N+](=O)[O-])c(C=O)nc2c1/C=N/c1ncsn1

30
C12H7N7O3S
N -2.6721 -1.8090 -0.5827
N -0.8289 0.6540 0.1394
C -1.0825 1.0773 1.3517
H -3.2298 1.0386 0.9068
N -0.3900 2.0837 3.5386
N 3.1290 0.3816 -0.9753
C 1.2535 1.3939 1.8874
H 2.0539 1.6944 2.5480
C -0.0542 1.4777 2.2489
H -0.0869 0.0012 -3.5143
O 0.2899 1.7640 4.4991
C 2.1473 -0.0128 -1.8383
C 1.5404 0.9093 0.5894
O -2.8579 0.6116 2.8554
N 2.8427 0.8274 0.2107
C 0.8007 0.0434 -1.5200
C -2.5250 0.9312 1.7432
C 0.4718 0.5496 -0.2500
C -1.4085 -1.7910 -1.1050
H 2.3502 -1.5955 -3.2616
N -0.4302 -2.4085 -0.4771
N -1.2131 -1.1668 -2.3381
H 3.7214 -0.4751 -3.1752
C -0.2181 -0.3896 -2.5086
C -2.6249 -2.4641 0.5445
S -1.0631 -3.0582 0.8956
C 2.6392 -0.5513 -3.1445
H -3.4798 -2.6214 1.1841
O -1.2958 2.9009 3.5324
H 2.2210 0.0037 -3.9844

Structure: Cc1nnc2cc([N+](=O)[O-])c(C=O)nc2c1/C=N\c1ncsn1

40
C19H17N3S
H 3.2357 -0.8558 -0.5304
C -1.6078 -2.4664 2.0082
C -1.9768 1.1879 0.3528
C -0.3406 0.5124 -1.7957
C -2.4043 0.2254 -0.5177
H -2.5042 -2.9945 2.2881
H 1.7074 -0.6841 -4.8386
H 3.0260 0.9192 1.1647
H 0.9451 0.9615 3.9716
H 1.0444 1.9605 -1.0304
C 1.4315 -1.8506 0.0317
C -0.1778 2.2415 2.6651
C -0.2483 2.8094 1.2412
H 1.9405 1.9498 2.9175
H 0.2116 -1.1351 -5.6878
H 1.5066 -2.6151 -0.7301
C 1.0343 1.3418 2.9498
S -1.1373 -1.0647 2.9013
C -0.7076 1.8194 0.2011
C 0.2615 -0.8416 1.9012
C 0.3472 -1.8500 0.9217
H -0.8868 -3.6041 0.3309
N 0.4474 0.1665 -2.8428
C 0.7893 -1.2587 -4.7732
H -0.1417 3.0744 3.3692
H -3.3522 -0.2802 -0.4007
H -1.0998 1.6998 2.8814
N -1.1910 -1.4832 -3.4119
C -1.5711 -0.1427 -1.6002
H -2.6016 1.4656 1.1912
C 1.2033 0.1940 1.9937
C -0.7532 -2.7678 1.0002
C 2.3931 -0.8670 0.1464
H 1.0219 -2.3183 -4.6796
C 2.2747 0.1409 1.1150
C -0.0112 -0.8055 -3.5969
H 0.7266 3.2081 0.9529
N -1.9663 -1.1456 -2.4277
H -0.9454 3.6510 1.2462
C 0.0767 1.5018 -0.8791

Structure: Cc1nnc2ccc(CCCc3cccc4ccsc34)cc2n1

46
C17H24N4O
C 0.5097 0.2121 0.0926
C 2.4428 -0.4396 -1.4364
H 0.5723 -0.1114 -4.1078
C 0.0954 -0.8692 -2.1578
C 2.8707 -0.6651 -2.8784
C 0.9268 1.2349 2.3861
H -4.6707 1.8826 0.1233
H -0.0229 -1.7781 -4.1075
H 2.2916 -1.8149 -4.4549
H -0.0758 1.6660 2.4344
H -2.9831 -3.5499 3.0609
C -0.9273 0.6798 0.1160
H -2.9426 -4.1888 1.4277
H 3.7064 1.9732 3.8210
N 1.9666 -1.6090 -3.5202
H 3.8815 -1.0708 -2.9099
C 1.8481 2.0811 3.2351
C -1.2892 1.9207 -0.3580
N -4.0242 -1.6631 1.5470
H -0.9204 -0.4717 -2.1973
H 0.5326 -0.7824 0.5442
C 1.3923 1.1347 0.9391
H 2.8847 0.3074 -3.3978
C -2.7134 -2.0791 1.5471
C -1.9662 -0.1523 0.6204
H 2.5176 -1.3852 -0.8923
N -4.3104 -0.4893 1.0858
H 3.1295 0.2675 -0.9713
H 0.0528 -1.8377 -1.6521
C 0.6129 -1.0739 -3.5715
H -1.4327 -3.6485 2.1869
N -1.6888 -1.3871 1.1122
H -0.5221 2.5790 -0.7457
H 2.4152 0.7632 0.9348
C -3.3023 0.2987 0.6123
H 1.4439 2.1733 4.2465
C 1.0028 0.0688 -1.3591
H 1.4168 2.1351 0.4924
H 0.8680 0.2345 2.8216
C -2.4955 -3.4511 2.0933
H 0.9690 1.0595 -1.8333
H 1.9292 3.0862 2.8073
C -3.6348 1.5766 0.1135
H -2.8525 3.3572 -0.7520
C -2.6296 2.3735 -0.3635
O 3.1252 1.4526 3.2656

Structure: Cc1nnc2cccc([C@H](CCCO)C3CCNCC3)c2n1

20
C5H5BN6O2S
C 2.5224 -1.3412 0.2537
N -0.8785 0.6657 -0.0748
H -1.3974 2.4207 -0.1888
N -0.8766 -2.1239 0.0158
C -1.9536 -0.0782 -0.1436
H 4.3545 -1.6494 1.2813
O -4.4998 3.0544 -0.4974
C 3.8635 -1.9799 0.3676
N 1.4359 0.7001 0.1197
C 0.2949 -1.4054 0.0829
N 1.4451 -2.0907 0.1909
H -4.3790 4.0063 -0.5281
N 2.5414 0.0394 0.2245
H 4.4906 -1.6708 -0.4668
C 0.2811 -0.0177 0.0420
B -3.3191 2.4046 -0.3637
O -2.1428 3.0403 -0.2843
S -3.5654 0.5595 -0.3092
N -1.9762 -1.4743 -0.0950
H 3.7592 -3.0594 0.3732

Structure: Cc1nnc2nc(SB(O)O)nnc2n1

11
C3H5N3
C -0.2768 -0.1386 0.1913
H 0.0840 0.5331 2.1869
N 0.7494 0.2970 -0.5968
H 1.5149 -0.5291 -2.4334
N -0.8051 -1.2147 -0.3281
C -0.7131 0.5250 1.4447
H -1.0217 1.5532 1.2605
H -1.5577 -0.0267 1.8453
N -0.1133 -1.5052 -1.4935
C 0.8043 -0.5916 -1.6292
H 1.3352 1.0975 -0.4477

Structure: Cc1nnc[nH]1